Computed reaction enthalpies from bond strengths (gas phase, 298.15 K, bond dissociation enthalpies in kcal/mol, ±0.4 kcal/mol):

CC(C)OO + CCl (chloromethane) → C (methane) + CC(CCl)OO: ΔH -3.9 kcal/mol
  broken: H-C in CC(C)OO 102.7, C-Cl in CCl (chloromethane) 83.6
  formed: H-C in C (methane) 104.7, C-Cl in CC(CCl)OO 85.5